## Enthalpies of homolysis, calculated (gas phase, 298.15 K, some bonds left out, ±1.8 kJ/mol)

### NCCN=O

| bond | radicals formed | enthalpy of homolysis (kJ/mol) |
| --- | --- | --- |
| N-H | [NH]CCN=O + [H] | 421.5 |
| C-N | [NH2] + [CH2]CN=O | 354.2 |
| C-H | NC[CH]N=O + [H] | 287.8 |
| C-C | [CH2]N + [CH2]N=O | 222.6 |
| C-N | [CH2]CN + [N]=O | 169.7 |

### O=CCC(CCO)N=O

| bond | radicals formed | enthalpy of homolysis (kJ/mol) |
| --- | --- | --- |
| O-H | [O]CCC(CC=O)N=O + [H] | 449.0 |
| C-H | O=CCC([CH]CO)N=O + [H] | 410.3 |
| C-O | [CH2]CC(CC=O)N=O + [OH] | 404.1 |
| C-H | O=CCC(C[CH]O)N=O + [H] | 402.6 |
| C-H | O=C[CH]C(CCO)N=O + [H] | 380.8 |
| C-H | O=[C]CC(CCO)N=O + [H] | 380.5 |
| C-C | [CH2]C(CC=O)N=O + [CH2]O | 368.4 |
| C-H | O=CC[C](CCO)N=O + [H] | 298.3 |
| C-C | O=CC[CH]N=O + [CH2]CO | 259.5 |
| C-C | [CH2]C=O + O=N[CH]CCO | 225.8 |
| C-N | O=CC[CH]CCO + [N]=O | 164.4 |

### O=CCCN=O

| bond | radicals formed | enthalpy of homolysis (kJ/mol) |
| --- | --- | --- |
| C-H | O=C[CH]CN=O + [H] | 387.7 |
| C-H | O=[C]CCN=O + [H] | 377.5 |
| C-C | [CH]=O + [CH2]CN=O | 347.0 |
| C-H | O=CC[CH]N=O + [H] | 295.0 |
| C-C | [CH2]C=O + [CH2]N=O | 225.6 |
| C-N | [CH2]CC=O + [N]=O | 168.4 |

### O=NC(CO)CCO

| bond | radicals formed | enthalpy of homolysis (kJ/mol) |
| --- | --- | --- |
| O-H | [O]CC(CCO)N=O + [H] | 449.0 |
| O-H | [O]CCC(CO)N=O + [H] | 440.6 |
| C-H | O=NC(CO)C[CH]O + [H] | 399.0 |
| C-O | [CH2]CC(CO)N=O + [OH] | 396.7 |
| C-H | O=NC([CH]O)CCO + [H] | 394.8 |
| C-C | [CH2]C(CO)N=O + [CH2]O | 357.0 |
| C-H | O=N[C](CO)CCO + [H] | 279.7 |
| C-C | O=N[CH]CO + [CH2]CO | 255.8 |
| C-C | O=N[CH]CCO + [CH2]O | 237.9 |
| C-N | [N]=O + OC[CH]CCO | 163.0 |

### O=NC(O)CCCO

| bond | radicals formed | enthalpy of homolysis (kJ/mol) |
| --- | --- | --- |
| O-H | [O]CCCC(O)N=O + [H] | 442.7 |
| C-H | O=NC(O)[CH]CCO + [H] | 417.8 |
| C-H | O=NC(O)C[CH]CO + [H] | 413.2 |
| C-O | [CH2]CCC(O)N=O + [OH] | 398.6 |
| C-H | O=NC(O)CC[CH]O + [H] | 394.3 |
| C-C | [CH2]C(O)N=O + [CH2]CO | 381.1 |
| C-C | [CH2]CC(O)N=O + [CH2]O | 367.0 |
| C-O | O=N[CH]CCCO + [OH] | 300.4 |
| C-H | O=N[C](O)CCCO + [H] | 286.7 |
| C-C | O=N[CH]O + [CH2]CCO | 272.5 |
| C-N | [N]=O + O[CH]CCCO | 175.2 |

### O=NC(S)C[SiH3]

| bond | radicals formed | enthalpy of homolysis (kJ/mol) |
| --- | --- | --- |
| C-H | O=NC(S)[CH][SiH3] + [H] | 405.7 |
| Si-H | O=NC(S)C[SiH2] + [H] | 387.9 |
| S-H | O=NC([S])C[SiH3] + [H] | 367.9 |
| C-Si | [CH2]C(S)N=O + [SiH3] | 356.4 |
| C-H | O=N[C](S)C[SiH3] + [H] | 280.2 |
| C-C | O=N[CH]S + [CH2][SiH3] | 235.8 |
| C-S | O=N[CH]C[SiH3] + [SH] | 179.7 |
| C-N | [N]=O + [SiH3]C[CH]S | 138.0 |

### O=NCCC(=O)O

| bond | radicals formed | enthalpy of homolysis (kJ/mol) |
| --- | --- | --- |
| O-H | [O]C(=O)CCN=O + [H] | 463.0 |
| C-O | O=[C]CCN=O + [OH] | 461.5 |
| C-H | O=NC[CH]C(=O)O + [H] | 399.2 |
| C-C | [CH2]CN=O + O=[C]O | 385.8 |
| C-H | O=N[CH]CC(=O)O + [H] | 296.2 |
| C-C | [CH2]N=O + [CH2]C(=O)O | 239.2 |
| C-N | [N]=O + [CH2]CC(=O)O | 169.2 |

### O=NCCC1CC1

| bond | radicals formed | enthalpy of homolysis (kJ/mol) |
| --- | --- | --- |
| C-H | O=NCCC1[CH]C1 + [H] | 455.8 |
| C-H | O=NCC[C]1CC1 + [H] | 444.8 |
| C-C | [CH2]CN=O + [CH]1CC1 | 407.3 |
| C-H | O=NC[CH]C1CC1 + [H] | 397.5 |
| C-H | O=N[CH]CC1CC1 + [H] | 288.8 |
| C-C | [CH2]N=O + [CH2]C1CC1 | 240.2 |
| C-N | [N]=O + [CH2]CC1CC1 | 168.2 |